Bonds broken and formed, calculated (isolated molecules, 298.15 K, bond dissociation enthalpies in kJ/mol, ±3 kJ/mol)

CC(=O)c1ccc2cccc(Br)c2c1 + O → O=C(O)c1ccc2cccc(Br)c2c1 + C
Broken: C-C in CC(=O)c1ccc2cccc(Br)c2c1 357.9, O-H in O 496.4
Formed: C-O in O=C(O)c1ccc2cccc(Br)c2c1 458.3, C-H in C 438.0
ΔH = 854.3 - 896.3 = -42.0 kJ/mol

CC(=O)c1ccc2cccc(C)c2c1 + ClCl → Cc1cccc2ccc(Cl)cc12 + CC(=O)Cl
Broken: C-C in CC(=O)c1ccc2cccc(C)c2c1 411.8, Cl-Cl in ClCl 242.0
Formed: C-Cl in Cc1cccc2ccc(Cl)cc12 406.4, C-Cl in CC(=O)Cl 352.4
ΔH = 653.8 - 758.8 = -105.0 kJ/mol

CC(=O)c1ccc2cccc(N)c2c1 + O → CC(=O)c1ccc2cccc(O)c2c1 + N
Broken: C-N in CC(=O)c1ccc2cccc(N)c2c1 435.9, O-H in O 496.4
Formed: C-O in CC(=O)c1ccc2cccc(O)c2c1 470.0, N-H in N 448.6
ΔH = 932.3 - 918.6 = 13.7 kJ/mol